# Reaction enthalpies from bond strengths, calculated (isolated molecules, 298.15 K, bond dissociation enthalpies in kcal/mol, ±0.7 kcal/mol)

CC(=O)Oc1ccccc1CO + ClCl (chlorine) → Cl (hydrogen chloride) + O=C(CCl)Oc1ccccc1CO: ΔH -22.1 kcal/mol
  broken: H-C in CC(=O)Oc1ccccc1CO 101.2, Cl-Cl in ClCl (chlorine) 57.8
  formed: H-Cl in Cl (hydrogen chloride) 103.0, C-Cl in O=C(CCl)Oc1ccccc1CO 78.1

CCc1c[nH]cc1Oc1cc(C=NO)ccc1[N+](=O)[O-] + CCl (chloromethane) → C (methane) + CC(Cl)c1c[nH]cc1Oc1cc(C=NO)ccc1[N+](=O)[O-]: ΔH -5.8 kcal/mol
  broken: H-C in CCc1c[nH]cc1Oc1cc(C=NO)ccc1[N+](=O)[O-] 89.4, C-Cl in CCl (chloromethane) 83.6
  formed: H-C in C (methane) 104.7, C-Cl in CC(Cl)c1c[nH]cc1Oc1cc(C=NO)ccc1[N+](=O)[O-] 74.1